Calculated proton affinities (isolated molecules, 298.15 K, ±0.5 kcal/mol)

**C#CC1CCCC1C(=O)O**

ion formed: atom, proton affinity (kcal/mol)
- C#CC1CCCC1C(O)=[OH+]: O, 202.6

**C#CC1CCCC1C(C)=O**

- C#CC1CCCC1C(C)=[OH+]: O, 206.9

**C#CC1CCCC1CN**

- C#CC1CCCC1C[NH3+]: N, 226.0